## Reaction thermochemistry, calculated (isolated molecules, 298.15 K, from a machine-learned potential, ±0.8 kcal/mol)

reaction	type	reaction enthalpy (kcal/mol)
CC(C)c1cnc(C(C)C)nc1 + ClCl (chlorine) = CC(C)c1cnc(C(C)CCl)nc1 + Cl (hydrogen chloride)	chlorination of a saturated carbon	-29.1
CC(C)c1cnc(C(C)C)nc1 + C (methane) = CCC (propane) + Cc1cnc(C(C)C)nc1	exchange of groups with methane	3.8
CC(C)c1cnc(C(C)C)nc1 + C (methane) = CC (ethane) + CCc1cnc(C(C)C)nc1	exchange of groups with methane	3.8
CC(C)c1cnc(C(C)C)nc1 + ClCl (chlorine) = CC(C)c1cnc(C(C)(C)Cl)nc1 + Cl (hydrogen chloride)	chlorination of a saturated carbon	-30.4
CC(C)c1cnc(C(C)C)nc1 + O[N+](=O)[O-] (nitric acid) = CC(C)c1ncc(C(C)C)c([N+](=O)[O-])n1 + O (water)	nitration of the aromatic ring with nitric acid	-26.8
CC(C)c1cnc(C(C)C)nc1 + ClCl (chlorine) = CC(C)c1ncc(C(C)C)c(Cl)n1 + Cl (hydrogen chloride)	chlorination of the aromatic ring	-31.5